# Calculated bond lengths and angles (gas phase, atoms numbered as in the SMILES, hydrogens last)

## SC1=NCCO1

| bond | length (Å) |
| --- | --- |
| S1-C2 | 1.745 |
| C2=N3 | 1.268 |
| N3-C4 | 1.471 |
| C4-C5 | 1.535 |
| C5-O6 | 1.447 |
| O6-C2 | 1.356 |
| S1-H7 | 1.336 |
| C4-H8 | 1.087 |
| C4-H9 | 1.090 |
| C5-H10 | 1.088 |
| C5-H11 | 1.085 |

| angle | value (degrees) |
| --- | --- |
| S1-C2-N3 | 127.3 |
| S1-C2-O6 | 112.8 |
| N3-C2-O6 | 119.9 |
| C2-N3-C4 | 105.3 |
| N3-C4-C5 | 104.5 |
| C4-C5-O6 | 103.6 |
| C5-O6-C2 | 104.6 |

## CC(=O)N[C@H](O)/C=C/Br

| bond | length (Å) |
| --- | --- |
| C1-C2 | 1.505 |
| C2=O3 | 1.222 |
| C2-N4 | 1.362 |
| N4-C5 | 1.453 |
| C5-O6 | 1.402 |
| C5-C7 | 1.497 |
| C7=C8 | 1.326 |
| C8-Br9 | 1.880 |
| C1-H10 | 1.087 |
| C1-H11 | 1.088 |
| C1-H12 | 1.087 |
| N4-H13 | 1.005 |
| C5-H14 | 1.093 |
| O6-H15 | 0.965 |
| C7-H16 | 1.082 |
| C8-H17 | 1.077 |

| angle | value (degrees) |
| --- | --- |
| C1-C2-O3 | 122.3 |
| C1-C2-N4 | 116.7 |
| O3-C2-N4 | 121.0 |
| C2-N4-C5 | 118.1 |
| N4-C5-O6 | 112.1 |
| N4-C5-C7 | 108.9 |
| O6-C5-C7 | 110.1 |
| C5-C7-C8 | 122.1 |
| C7-C8-Br9 | 122.1 |